Acidities of C#Cc1coc(N)n1, calculated (gas phase, 298.15 K, from a machine-learned potential, ±0.5 kcal/mol):

ion formed: atom | deprotonation enthalpy (kcal/mol)
C#Cc1coc([NH-])n1: N | 351.4
[C-]#Cc1coc(N)n1: C | 372.2